Calculated proton affinities (gas phase, 298.15 K, ±2 kJ/mol):

CC(C)N1CCOC(N)C1

ion formed,atom,proton affinity (kJ/mol)
CC(C)[NH+]1CCOC(N)C1,N,974
CC(C)N1CCOC([NH3+])C1,N,932

OCc1ccncc1Br

ion formed,atom,proton affinity (kJ/mol)
OCc1cc[nH+]cc1Br,N,931
[OH2+]Cc1ccncc1Br,O,779

CC(F)CN(C)C

ion formed,atom,proton affinity (kJ/mol)
CC(F)C[NH+](C)C,N,959

C1Cc2n[nH]nc2CO1

ion formed,atom,proton affinity (kJ/mol)
C1Cc2[nH+][nH]nc2CO1,N,854
C1Cc2n[nH][nH+]c2CO1,N,850
C1Cc2n[nH]nc2C[OH+]1,O,794

CC(=O)NCC(=O)N(C)CN(C)C

ion formed,atom,proton affinity (kJ/mol)
CC(=O)NCC(=O)N(C)C[NH+](C)C,N,1000
CC(=O)NCC(=[OH+])N(C)CN(C)C,O,949

CS(=O)(=O)C1CCN(C(=O)O)C(=O)C1

ion formed,atom,proton affinity (kJ/mol)
CS(=O)(=O)C1CCN(C(=O)O)C(=[OH+])C1,O,875
CS(=O)(=O)C1CCN(C(O)=[OH+])C(=O)C1,O,862
CS(=O)(=[OH+])C1CCN(C(=O)O)C(=O)C1,O,788

CC(=O)Nc1ccc2cccc(C#N)c2c1

ion formed,atom,proton affinity (kJ/mol)
CC(=[OH+])Nc1ccc2cccc(C#N)c2c1,O,887
CC(=O)Nc1ccc2cccc(C#[NH+])c2c1,N,850

NCc1ccc[nH]1

ion formed,atom,proton affinity (kJ/mol)
[NH3+]Cc1ccc[nH]1,N,913

CC(=O)OCC=CC(=O)CC(=O)O

ion formed,atom,proton affinity (kJ/mol)
CC(=O)OCC=CC(=O)CC(O)=[OH+],O,878
CC(=O)OCC=CC(=[OH+])CC(=O)O,O,877
CC(=[OH+])OCC=CC(=O)CC(=O)O,O,848

Nc1ccc(C=CC=CC=O)cc1

ion formed,atom,proton affinity (kJ/mol)
Nc1ccc(C=CC=CC=[OH+])cc1,O,941
[NH3+]c1ccc(C=CC=CC=O)cc1,N,867